Calculated bonds broken and formed (isolated molecules, 298.15 K, bond dissociation enthalpies in kJ/mol, from a machine-learned potential, ±1.9 kJ/mol):

O=CCO[SiH3] + OO -> O=C(O)CO[SiH3] + O
Broken: C-H in O=CCO[SiH3] 377, O-O in OO 210
Formed: C-O in O=C(O)CO[SiH3] 454, H-O in O 496
ΔH = 587 - 950 = -363 kJ/mol

CC(O)C(F)(F)F + S -> OC(S)C(F)(F)F + C
Broken: C-C in CC(O)C(F)(F)F 373, S-H in S 380
Formed: C-S in OC(S)C(F)(F)F 293, C-H in C 438
ΔH = 753 - 731 = 22 kJ/mol

COCC(=O)CC(C)=O + S -> COCC(=O)CS + CC=O
Broken: C-C in COCC(=O)CC(C)=O 323, S-H in S 380
Formed: C-S in COCC(=O)CS 282, C-H in CC=O 373
ΔH = 703 - 655 = 48 kJ/mol